Isomers of C6H6N2O2, calculated (gas phase, 298.15 K, ±0.2 kcal/mol)

| isomer | relative enthalpy (kcal/mol) |
| --- | --- |
| N#CC/C=C/C=C\[N+](=O)[O-] | 3.0 |
| N#CC/C=C\C=C/[N+](=O)[O-] | 5.5 |
| N#CC/C=C/C=C/[N+](=O)[O-] | 0.0 |
| N#CC/C=C\C=C\[N+](=O)[O-] | 2.7 |